# Reaction enthalpies from bond strengths, calculated (gas phase, 298.15 K, bond dissociation enthalpies in kJ/mol, ±2 kJ/mol)

CC(=O)C1CCN(C(C)(C)C)C1 + F (hydrogen fluoride) -> CF (fluoromethane) + CC(C)(C)N1CCC(C=O)C1; broken C-C in CC(=O)C1CCN(C(C)(C)C)C1 352, F-H in F (hydrogen fluoride) 570; formed C-F in CF (fluoromethane) 461, C-H in CC(C)(C)N1CCC(C=O)C1 374; ΔH 922 - 835 = 87 kJ/mol